# Enthalpies of isomers, calculated (gas phase, 298.15 K, from a machine-learned potential, ±1 kJ/mol)

## C12H13FO

isomer: relative enthalpy (kJ/mol)
Cc1ccc([C@H]2CC[C@@H](F)C2=O)cc1: 0.0
Cc1ccc([C@H]2CC[C@H](F)C2=O)cc1: 0.8

## C6H10FNO2

NC/C(O)=C/C(=O)CCF: 0.0
NC/C(O)=C\C(=O)CCF: 17.1

## C14H18ClN5O2S2

CSC#Cc1cc(NC(=O)N[C@]2(Cl)COC[C@H]3NC[C@H](S)[C@@H]32)n[nH]1: 0.0
CSC#Cc1cc(NC(=O)N[C@]2(Cl)COC[C@H]3NC[C@H](S)[C@H]32)n[nH]1: 2.1
CSC#Cc1cc(NC(=O)N[C@]2(Cl)COC[C@H]3NC[C@@H](S)[C@H]32)n[nH]1: 2.9
CSC#Cc1cc(NC(=O)N[C@]2(Cl)COC[C@H]3NC[C@@H](S)[C@@H]32)n[nH]1: 7.2